## Computed geometry (isolated molecules, Å, at the energy minimum)

### CC(C)(C)C1CCSCC1, C9H18S

Rotational constants (GHz): 2.183, 0.681, 0.606

28
CC(C)(C)C1CCSCC1
C 0.098 -2.360 0.183
C -0.389 -1.092 -0.523
C -1.906 -0.990 -0.358
C -0.066 -1.245 -2.011
C 0.346 0.149 0.051
C 0.153 0.317 1.562
C 1.023 1.417 2.155
S 0.629 3.049 1.497
C 0.850 2.630 -0.243
C -0.005 1.448 -0.681
H -0.216 -2.399 1.225
H 1.187 -2.433 0.151
H -0.312 -3.240 -0.313
H -2.311 -0.123 -0.879
H -2.195 -0.924 0.691
H -2.382 -1.879 -0.776
H -0.509 -0.452 -2.612
H 1.012 -1.240 -2.180
H -0.459 -2.192 -2.382
H 1.416 -0.036 -0.118
H 0.401 -0.614 2.073
H -0.892 0.544 1.781
H 2.080 1.209 1.975
H 0.877 1.486 3.232
H 0.584 3.526 -0.802
H 1.907 2.426 -0.426
H 0.136 1.318 -1.755
H -1.055 1.697 -0.515

### CC(C)(C)[C@H]1CCSC[C@H]1CCCc1nnc[nH]1, C14H25N3S

Rotational constants (GHz): 0.673, 0.232, 0.198

43
CC(C)(C)[C@H]1CCSC[C@H]1CCCc1nnc[nH]1
C 2.013 -1.356 1.472
C 2.488 -0.583 0.240
C 3.589 -1.407 -0.437
C 3.124 0.732 0.695
C 1.363 -0.308 -0.799
C 0.603 -1.573 -1.219
C -0.191 -1.378 -2.506
S -1.458 -0.095 -2.388
C -0.403 1.222 -1.737
C 0.420 0.877 -0.489
C -0.429 0.865 0.795
C -1.348 -0.321 1.110
C -2.512 0.098 2.006
C -3.439 1.037 1.313
N -4.077 2.042 1.857
N -4.838 2.642 0.866
C -4.620 1.976 -0.234
N -3.752 0.950 -0.013
H 2.868 -1.581 2.111
H 1.552 -2.305 1.198
H 1.302 -0.786 2.066
H 4.426 -1.541 0.249
H 3.963 -0.903 -1.329
H 3.245 -2.400 -0.725
H 2.435 1.344 1.275
H 3.989 0.524 1.326
H 3.467 1.319 -0.159
H 1.906 0.021 -1.697
H -0.061 -1.914 -0.428
H 1.315 -2.379 -1.402
H -0.716 -2.291 -2.786
H 0.481 -1.113 -3.325
H -1.069 2.061 -1.531
H 0.272 1.525 -2.541
H 1.070 1.750 -0.375
H -1.047 1.768 0.750
H 0.229 1.018 1.653
H -1.746 -0.755 0.195
H -0.788 -1.115 1.604
H -2.160 0.597 2.909
H -3.069 -0.785 2.325
H -5.054 2.193 -1.194
H -3.345 0.330 -0.697